Electron affinities of radicals (computed, gas phase, 298.15 K, from a machine-learned potential, ±2 kJ/mol)

| radical | anion | electron affinity (kJ/mol) |
| --- | --- | --- |
| COC(=O)[CH]N=CCO | COC(=O)[CH-]N=CCO | 194 |
| COC(=O)[CH]N=CC[N+](=O)[O-] | COC(=O)[CH-]N=CC[N+](=O)[O-] | 231 |
| COC(=O)CN=CC[O] | COC(=O)CN=CC[O-] | 237 |